Conformers of CCCCCCCO (calculated, gas phase, atoms numbered as in the SMILES, hydrogens last, ±0.1 kcal/mol):

{"conformer": "1", "shape": "C1-C2-C3-C4 180°; C2-C3-C4-C5 179°; C3-C4-C5-C6 -180°; C4-C5-C6-C7 178°; C5-C6-C7-O8 65°", "relative_energy_kcal_per_mol": 0.00}
{"conformer": "2", "shape": "C1-C2-C3-C4 180°; C2-C3-C4-C5 -180°; C3-C4-C5-C6 180°; C4-C5-C6-C7 180°; C5-C6-C7-O8 179°", "relative_energy_kcal_per_mol": 0.09}
{"conformer": "3", "shape": "C1-C2-C3-C4 180°; C2-C3-C4-C5 180°; C3-C4-C5-C6 -175°; C4-C5-C6-C7 -62°; C5-C6-C7-O8 -58°", "relative_energy_kcal_per_mol": 0.28}
{"conformer": "4", "shape": "C1-C2-C3-C4 -65°; C2-C3-C4-C5 -176°; C3-C4-C5-C6 180°; C4-C5-C6-C7 -178°; C5-C6-C7-O8 -64°", "relative_energy_kcal_per_mol": 0.51}
{"conformer": "5", "shape": "C1-C2-C3-C4 -180°; C2-C3-C4-C5 180°; C3-C4-C5-C6 -175°; C4-C5-C6-C7 -65°; C5-C6-C7-O8 -178°", "relative_energy_kcal_per_mol": 0.67}